**Geometry (calculated, isolated molecules, Å, at the energy minimum)**

30
C12H15NO2
H 2.038 0.232 -1.327
H 2.002 1.770 -2.213
C -0.183 -1.348 0.526
H -1.733 -4.876 -1.212
C -0.547 -2.149 -2.104
H -0.281 -3.431 1.009
O 0.404 1.709 2.742
O -0.888 2.847 1.299
C -0.211 -0.387 -0.487
H 1.039 4.571 2.004
H -0.416 -0.063 -2.597
H -2.060 1.791 0.052
C 0.418 4.116 2.774
H 2.930 1.648 -0.731
H -0.030 -1.035 1.551
H -0.050 -5.194 -0.815
C -0.513 -3.115 -1.100
C 0.005 2.757 2.303
H 0.981 4.026 3.696
C -1.200 1.603 0.693
H -0.692 -2.454 -3.132
C -0.707 -4.570 -1.419
H -0.503 -4.773 -2.468
C -0.321 -2.695 0.217
C -0.060 1.053 -0.137
C 2.016 1.318 -1.222
H -1.481 0.873 1.450
H -0.455 4.748 2.916
C -0.394 -0.800 -1.805
N 0.891 1.828 -0.460

Structure: C/N=C(/COC(C)=O)c1ccc(C)cc1

27
C11H12FNO2
F 3.455 -3.766 1.017
H -0.466 -0.453 2.406
H -1.186 -0.498 -2.126
H -2.198 3.792 -2.494
H 2.055 0.289 -0.298
H -1.161 4.691 -1.351
H -0.877 -2.642 0.764
O 0.318 2.622 -0.980
C -1.324 0.156 2.119
C -1.725 3.780 -1.515
C 2.480 -2.884 0.749
C 1.812 -0.712 0.035
C 2.828 -1.616 0.319
H 0.942 -4.280 1.248
H 3.869 -1.353 0.211
C 0.473 -1.072 0.200
H -2.509 3.689 -0.765
H -1.293 1.097 2.664
C 0.159 -2.358 0.637
C 1.164 -3.278 0.913
C -0.674 0.293 -1.578
H 0.332 0.402 -1.980
N -1.402 0.462 0.702
H -2.239 -0.356 2.415
C -0.814 2.600 -1.392
O -1.426 1.473 -1.808
C -0.593 -0.077 -0.113

Structure: C/N=C(/COC(C)=O)c1ccc(F)cc1

27
C11H12FNO2
C -1.314 -0.620 1.066
H -0.978 -0.926 2.055
C -2.741 1.834 0.721
C 0.798 0.693 0.440
C 2.745 1.796 -0.491
O -0.922 -1.694 0.199
C 2.998 -0.290 0.714
O -2.261 -0.804 -1.370
H 0.733 2.534 -0.637
H -1.455 -2.745 -2.848
H -3.232 1.168 0.009
C 3.531 0.772 0.009
H 0.131 -2.592 -2.055
C -1.465 -1.643 -1.036
H -2.395 -0.534 1.066
H -1.060 -3.703 -1.395
H -3.039 1.552 1.732
H 3.648 -1.067 1.087
H 1.204 -1.163 1.458
C -0.935 -2.747 -1.897
H -3.083 2.850 0.544
H 3.204 2.604 -1.042
C -0.670 0.695 0.673
N -1.296 1.798 0.550
C 1.623 -0.326 0.920
F 4.856 0.809 -0.205
C 1.377 1.751 -0.268

Structure: C/N=C(\COC(C)=O)c1ccc(F)cc1

24
C9H11NO3
H -1.198 -4.220 2.004
O -0.543 1.999 -1.131
H 1.707 3.445 -1.351
H 1.779 3.157 -3.104
H 1.322 -0.342 2.431
O 0.761 0.856 -2.564
C 1.125 3.213 -2.241
H -1.283 0.117 -1.558
C -0.685 -1.225 0.756
O -1.991 -1.478 0.422
C -0.182 -2.296 1.441
C -2.300 -2.705 0.903
H -3.304 -3.041 0.722
C -1.234 -3.255 1.532
C -0.176 0.061 0.278
H 0.382 3.996 -2.370
H 0.816 -2.406 1.818
C 0.462 1.889 -2.027
H 2.598 0.711 1.797
N 0.924 0.623 0.585
H 2.320 -0.868 1.064
H -2.039 1.008 -0.228
C -1.093 0.767 -0.705
C 1.830 -0.006 1.524

Structure: C/N=C(/COC(C)=O)c1ccco1

24
C9H11NO3
O 1.984 0.569 -1.573
H -0.326 -2.119 -0.648
N 1.322 -0.553 1.587
H -4.064 -0.100 0.591
O -0.051 -0.385 -1.619
H 1.017 2.210 -3.288
H -0.015 0.897 -3.905
C 0.280 1.461 -3.023
C -1.306 0.730 2.184
H -0.612 1.934 -2.619
C 2.639 -1.046 1.213
H -3.364 1.468 2.716
C 0.389 -1.301 -0.605
C -3.111 0.108 1.040
C 0.860 0.530 -2.003
H 3.345 -0.752 1.985
C 0.352 -0.657 0.765
H 1.385 -1.660 -0.841
H 2.645 -2.136 1.154
H -0.632 1.180 2.891
C -0.942 -0.115 1.181
O -2.042 -0.502 0.470
C -2.722 0.875 2.090
H 2.966 -0.636 0.257

Structure: C/N=C(\COC(C)=O)c1ccco1

26
C10H10F3NO2
H -2.798 0.864 -3.766
C 2.992 -1.160 0.734
O -0.144 0.783 -1.169
C -1.109 0.325 2.648
C -1.442 0.429 -0.912
F -2.254 -0.151 3.150
F -0.227 -0.679 2.694
H 3.500 0.781 1.498
H -1.296 -1.086 0.607
C 2.109 -1.888 -0.055
C 0.879 0.115 -0.513
H 3.813 -1.658 1.227
H 2.247 -2.952 -0.184
N -2.363 0.598 -1.755
H -1.877 2.178 -3.034
C -1.764 -0.115 0.448
H 0.364 -1.799 -1.324
H -2.843 -0.198 0.529
C 1.049 -1.251 -0.691
C 2.816 0.212 0.885
C 1.755 0.857 0.263
H -1.060 0.668 -3.433
C -1.996 1.095 -3.072
O -1.261 0.821 1.414
F -0.677 1.293 3.433
H 1.587 1.918 0.380

Structure: C/N=C(/COC(F)(F)F)Oc1ccccc1